Reaction thermochemistry (computed, isolated molecules, 298.15 K, ±0.03 eV)

reaction: type | ΔH (eV) | ΔG (eV)
CS(=O)(=O)c1ccc(CO)nc1 + O[N+](=O)[O-] ⇌ CS(=O)(=O)c1ccc(CO)nc1[N+](=O)[O-] + O: nitration of the aromatic ring with nitric acid | -0.974 | -0.903
CS(=O)(=O)c1ccc(CO)nc1 + ClCl ⇌ CS(=O)(=O)c1cnc(CO)c(Cl)c1 + Cl: chlorination of the aromatic ring | -1.209 | -1.173
CS(=O)(=O)c1ccc(Cl)cn1 + ClCl ⇌ CS(=O)(=O)c1ncc(Cl)cc1Cl + Cl: chlorination of the aromatic ring | -1.021 | -0.988
CS(=O)(=O)c1ccc(Cl)cn1 + ClCl ⇌ CS(=O)(=O)c1cc(Cl)c(Cl)cn1 + Cl: chlorination of the aromatic ring | -1.153 | -1.123
CS(=O)(=O)c1ccc(O)nc1 + O[N+](=O)[O-] ⇌ CS(=O)(=O)c1ccc(O)nc1[N+](=O)[O-] + O: nitration of the aromatic ring with nitric acid | -0.980 | -0.907
CS(=O)(=O)c1ccc(O)nc1 + ClCl ⇌ O=S(=O)(CCl)c1ccc(O)nc1 + Cl: chlorination of a saturated carbon | -1.010 | -0.982
CS(=O)(=O)c1ccc(S)nc1 + ClCl ⇌ CS(=O)(=O)c1ccc(S)nc1Cl + Cl: chlorination of the aromatic ring | -1.185 | -1.145
CS(=O)(=O)c1ccc(S)nc1 + O[N+](=O)[O-] ⇌ CS(=O)(=O)c1ccc(S)nc1[N+](=O)[O-] + O: nitration of the aromatic ring with nitric acid | -0.990 | -0.914
CSc1ccc(Br)cn1 + ClCl ⇌ ClCSc1ccc(Br)cn1 + Cl: chlorination of a saturated carbon | -1.118 | -1.081
CSc1ccc(Br)cn1 + ClCl ⇌ CSc1ncc(Br)cc1Cl + Cl: chlorination of the aromatic ring | -1.214 | -1.182
CSc1ccc(Br)nc1 + Cl ⇌ CSc1ccc(Cl)nc1 + Br: exchange of bromine for chlorine | 0.027 | 0.027
CSc1ccc(Br)nc1 + O[N+](=O)[O-] ⇌ CSc1cnc(Br)cc1[N+](=O)[O-] + O: nitration of the aromatic ring with nitric acid | -0.975 | -0.923